One bond to hydrogen stretched or pressed: computed positions (Å) and forces (kcal/mol/Å, ±0.2); atoms in the order of the SMILES, hydrogens last

molecule                                  bond     relaxed length (Å)  length (Å)  force on H, away from its neighbour (kcal/mol/Å)  energy above the relaxed shape (kcal/mol)
CS(=O)(=O)[C@H](NC1CC1)C(=O)O             C1–H14   1.082               1.189       -64.0                                             3.8
c1ccc(-c2ccc([C@H]3CO3)cc2)cc1            C14–H26  1.082               1.190       -64.2                                             3.9
C/N=C(/CS)C(F)F                           C1–H9    1.089               1.306       -90.9                                             12.1
C[S@](=O)c1cc(CN)n[nH]1                   N10–H19  1.006               0.925       110.9                                             4.1
O=C1N[C@H]([C@@H]2CO2)[C@H]1[N+](=O)[O-]  N3–H12   1.007               0.926       110.3                                             4.1
CP(C)CC(=O)CCC#N                          C4–H18   1.091               1.004       85.3                                              3.4

## CS(=O)(=O)[C@H](NC1CC1)C(=O)O

atom  x (Å)   y (Å)   z (Å)   Fx (kcal/mol/Å)  Fy (kcal/mol/Å)  Fz (kcal/mol/Å)
C1    0.093   -2.363  -2.310  21.6             29.5             -45.6
S2    -0.803  -1.257  -1.276  1.0              0.8              -2.1
O3    -1.354  -2.008  -0.184  0.1              -0.4             0.0
O4    -1.669  -0.446  -2.084  -0.5             0.2              0.2
C5    0.375   -0.097  -0.525  0.1              -0.5             -0.4
N6    -0.384  0.862   0.250   -0.2             0.4              0.5
C7    -0.594  0.503   1.634   -0.1             -0.8             -0.2
C8    -0.726  1.633   2.602   -0.3             -0.2             0.4
C9    0.532   0.806   2.573   0.7              0.0              0.3
C10   1.257   0.595   -1.570  -0.2             0.6              0.6
O11   1.875   -0.011  -2.402  1.0              0.4              -0.4
O12   1.306   1.914   -1.435  -0.1             -0.3             -0.2
H13   -0.652  -3.087  -2.636  0.6              0.7              -1.2
H14   0.564   -1.765  -3.224  -25.2            -32.1            49.3
H15   0.861   -2.851  -1.718  1.6              0.4              -0.8
H16   1.024   -0.676  0.133   0.1              0.0              0.0
H17   -1.266  1.057   -0.215  -0.1             0.0              0.0
H18   -1.174  -0.394  1.814   0.3              0.6              -0.2
H19   -1.404  1.505   3.431   -0.1             0.1              0.0
H20   -0.668  2.631   2.197   0.1              0.3              -0.1
H21   0.714   0.117   3.384   -0.2             0.2              -0.4
H22   1.412   1.268   2.150   -0.3             -0.1             0.1
H23   0.725   2.116   -0.674  -0.1             0.1              0.1

## c1ccc(-c2ccc([C@H]3CO3)cc2)cc1

atom  x (Å)   y (Å)   z (Å)   Fx (kcal/mol/Å)  Fy (kcal/mol/Å)  Fz (kcal/mol/Å)
C1    1.210   -4.456  0.409   -0.2             -0.3             0.1
C2    -0.144  -4.144  0.366   -0.8             1.1              -0.2
C3    -0.553  -2.822  0.234   1.3              -1.6             0.2
C4    0.384   -1.790  0.144   0.9              2.9              -0.2
C5    -0.051  -0.384  0.006   -0.1             0.0              0.0
C6    0.639   0.502   -0.826  0.2              0.5              -0.5
C7    0.234   1.823   -0.958  -0.3             -0.6             0.5
C8    -0.875  2.291   -0.256  0.2              0.0              -0.2
C9    -1.302  3.708   -0.354  -0.2             0.2              -0.3
C10   -0.347  4.808   -0.185  -0.4             0.0              -0.7
O11   -0.832  4.452   -1.480  0.1              -0.1             0.8
C12   -1.576  1.412   0.564   -0.2             -0.1             0.3
C13   -1.167  0.092   0.698   -0.3             -0.2             0.0
C14   1.742   -2.116  0.187   40.7             42.5             -2.4
C15   2.152   -3.437  0.319   1.8              1.9              -0.2
H16   1.529   -5.484  0.512   0.1              0.3              -0.1
H17   -0.883  -4.930  0.424   -0.1             -0.3             0.1
H18   -1.608  -2.591  0.178   -0.1             0.3              -0.1
H19   1.485   0.143   -1.397  -0.2             0.2              0.1
H20   0.758   2.494   -1.625  0.2              0.1              -0.2
H21   -2.338  3.902   -0.100  0.2              0.0              0.0
H22   -0.688  5.767   0.185   -0.1             0.1              0.0
H23   0.692   4.561   -0.005  0.4              -0.1             0.2
H24   -2.443  1.764   1.109   0.1              -0.1             0.0
H25   -1.709  -0.573  1.357   0.1              0.2              0.0
H26   2.553   -1.247  0.135   -43.7            -46.9            3.0
H27   3.207   -3.669  0.360   0.4              -0.2             0.0

## C/N=C(/CS)C(F)F

atom  x (Å)   y (Å)   z (Å)   Fx (kcal/mol/Å)  Fy (kcal/mol/Å)  Fz (kcal/mol/Å)
C1    1.975   0.366   0.735   51.1             -51.2            -26.4
N2    1.006   0.547   -0.333  5.1              -2.1             1.0
C3    -0.092  -0.092  -0.330  -0.3             -0.4             1.0
C4    -1.087  0.177   -1.416  0.1              0.4              -0.3
S5    -2.433  1.235   -0.795  0.0              -0.1             -0.2
C6    -0.490  -1.082  0.756   0.8              -1.4             -0.5
F7    0.443   -2.069  0.835   -0.5             0.3              0.0
F8    -1.667  -1.678  0.452   -0.2             0.1              0.0
H9    2.877   -0.493  0.341   -62.4            60.0             27.9
H10   1.560   0.009   1.679   2.8              -3.4             -1.5
H11   2.471   1.318   0.903   3.6              -2.7             -1.9
H12   -0.585  0.663   -2.246  0.0              -0.1             0.2
H13   -1.570  -0.734  -1.758  0.1              -0.2             0.1
H14   -1.668  2.319   -0.631  0.0              0.3              0.2
H15   -0.588  -0.627  1.740   -0.1             0.3              0.4

## C[S@](=O)c1cc(CN)n[nH]1

atom  x (Å)   y (Å)   z (Å)   Fx (kcal/mol/Å)  Fy (kcal/mol/Å)  Fz (kcal/mol/Å)
C1    1.616   0.899   -2.715  -0.1             0.6              0.0
S2    2.234   1.243   -1.063  0.9              -0.1             -0.2
O3    3.472   0.441   -0.893  -0.8             0.5              -0.1
C4    0.995   0.323   -0.193  -1.8             0.5              0.0
C5    -0.336  0.514   0.109   0.7              0.3              -0.5
C6    -0.673  -0.620  0.879   -0.4             -0.7             0.5
C7    -2.003  -0.965  1.465   0.2              0.2              0.4
N8    -2.670  0.249   1.937   -0.3             0.0              -0.2
N9    0.372   -1.427  1.051   -0.2             0.5              -0.2
N10   1.373   -0.836  0.380   -100.2           41.7             0.6
H11   2.295   1.384   -3.413  -0.1             -0.1             0.3
H12   0.613   1.313   -2.806  0.2              -0.1             -0.1
H13   1.613   -0.178  -2.861  -0.1             -0.3             -0.1
H14   -0.972  1.337   -0.160  -0.3             0.1              -0.1
H15   -2.634  -1.407  0.694   -0.1             -0.1             -0.2
H16   -1.843  -1.727  2.232   -0.1             0.0              -0.1
H17   -2.160  0.640   2.718   0.1              0.0              0.2
H18   -3.598  0.029   2.272   0.2              -0.1             -0.1
H19   2.231   -1.182  0.368   102.2            -43.0            -0.4

## O=C1N[C@H]([C@@H]2CO2)[C@H]1[N+](=O)[O-]

atom  x (Å)   y (Å)   z (Å)   Fx (kcal/mol/Å)  Fy (kcal/mol/Å)  Fz (kcal/mol/Å)
O1    0.482   -1.753  2.716   -0.1             0.6              -0.5
C2    0.291   -1.005  1.805   0.0              -0.7             -1.0
N3    -0.109  0.293   1.694   15.4             -75.7            -75.4
C4    0.056   0.388   0.239   -0.5             -0.6             1.1
C5    -1.180  0.778   -0.504  0.2              0.1              -0.2
C6    -1.081  1.471   -1.787  -0.1             -0.2             0.3
O7    -1.401  2.184   -0.590  -0.2             -0.2             -0.2
C8    0.390   -1.118  0.254   0.9              -1.0             -0.5
N9    1.750   -1.478  -0.214  -0.5             -0.9             -0.4
O10   1.870   -2.540  -0.801  0.0              0.4              0.2
O11   2.654   -0.700  0.050   0.2              0.2              0.0
H12   -0.236  0.945   2.339   -15.5            77.8             76.6
H13   0.904   1.004   -0.058  -0.2             -0.1             0.3
H14   -2.070  0.197   -0.284  0.2              0.1              -0.1
H15   -0.103  1.687   -2.198  0.2              0.1              0.0
H16   -1.891  1.384   -2.498  -0.1             0.1              0.0
H17   -0.315  -1.792  -0.218  -0.1             0.0              -0.1

## CP(C)CC(=O)CCC#N

atom  x (Å)   y (Å)   z (Å)   Fx (kcal/mol/Å)  Fy (kcal/mol/Å)  Fz (kcal/mol/Å)
C1    -0.601  -1.956  -2.537  -0.8             -0.2             -0.5
P2    0.349   -1.223  -1.151  1.8              0.7              -0.5
C3    0.319   -2.627  0.025   -0.6             -0.1             -0.2
C4    -1.018  -0.199  -0.407  61.7             48.7             -20.2
C5    -0.494  0.502   0.814   2.2              2.2              -2.4
O6    -0.572  0.011   1.919   -0.7             -0.9             1.2
C7    0.189   1.833   0.583   -0.9             -0.2             0.3
C8    0.856   2.350   1.850   0.1              -0.1             -0.2
C9    1.476   3.655   1.626   0.8              1.5              -0.1
N10   1.958   4.686   1.423   -0.7             -1.3             0.2
H11   -1.546  -2.385  -2.201  0.3              0.0              -0.2
H12   -0.800  -1.196  -3.293  0.1              -0.2             0.4
H13   -0.002  -2.740  -3.000  -0.1             0.2              0.2
H14   1.032   -3.382  -0.302  0.0              0.0              -0.1
H15   -0.673  -3.075  0.093   0.0              -0.2             0.2
H16   0.614   -2.280  1.014   0.2              0.1              0.3
H17   -1.325  0.523   -1.165  1.5              0.5              0.0
H18   -1.792  -0.786  -0.155  -65.3            -50.6            21.3
H19   -0.561  2.541   0.222   0.3              -0.2             0.1
H20   0.913   1.715   -0.226  0.0              0.0              0.0
H21   0.127   2.435   2.654   -0.2             0.1              0.0
H22   1.617   1.649   2.189   0.1              0.1              0.0